# Calculated vibrations (gas phase, harmonic)

## CN(/C=C/N)CF, C4H9FN2

Harmonic vibrations (cm^-1): 117, 137, 155, 185, 218, 273, 355, 387, 464, 544, 599, 734, 819, 898, 912, 952, 1058, 1084, 1132, 1154, 1208, 1249, 1329, 1343, 1395, 1406, 1417, 1462, 1494, 1513, 1527, 1652, 1737, 3017, 3081, 3092, 3127, 3145, 3150, 3199, 3535, 3637
Zero-point energy: 85.6 kcal/mol
Entropy at 298.15 K (vibrations below 60 cm^-1 counted as 60): 366.1 J/(mol K)
Rotational constants (GHz): 4.034, 1.707, 1.327

## CN(/C=C\N)CF, C4H9FN2

Harmonic vibrations (cm^-1): 64, 119, 176, 218, 231, 285, 404, 413, 561, 563, 701, 722, 757, 879, 928, 934, 1031, 1085, 1100, 1152, 1190, 1243, 1304, 1310, 1366, 1410, 1428, 1464, 1499, 1518, 1526, 1642, 1726, 3021, 3079, 3095, 3132, 3148, 3179, 3213, 3537, 3659
Zero-point energy: 85.8 kcal/mol
Entropy at 298.15 K (vibrations below 60 cm^-1 counted as 60): 365.7 J/(mol K)
Rotational constants (GHz): 5.538, 1.527, 1.366

## CP(C)C(=O)C(=O)[N+](=O)[O-], C4H6NO4P

Harmonic vibrations (cm^-1): 19, 53, 69, 121, 150, 156, 185, 216, 221, 232, 256, 352, 412, 448, 554, 638, 686, 741, 756, 818, 840, 880, 911, 925, 980, 1160, 1322, 1336, 1393, 1465, 1466, 1478, 1482, 1623, 1710, 1845, 3043, 3046, 3130, 3137, 3149, 3151
Zero-point energy: 66.6 kcal/mol
Entropy at 298.15 K (vibrations below 60 cm^-1 counted as 60): 452.8 J/(mol K)
Rotational constants (GHz): 2.203, 0.729, 0.653

## CN(C)[C@H]1C[C@@H](Cl)OC1=O, C6H10ClNO2

Harmonic vibrations (cm^-1): 61, 70, 101, 180, 244, 250, 261, 320, 351, 393, 400, 458, 521, 647, 666, 715, 764, 807, 901, 953, 1004, 1056, 1072, 1097, 1120, 1126, 1166, 1181, 1197, 1246, 1269, 1319, 1322, 1332, 1373, 1396, 1449, 1476, 1491, 1493, 1506, 1516, 1530, 1853, 2972, 3003, 3082, 3085, 3091, 3095, 3121, 3138, 3147, 3159
Zero-point energy: 102.3 kcal/mol
Entropy at 298.15 K (vibrations below 60 cm^-1 counted as 60): 414.2 J/(mol K)
Rotational constants (GHz): 1.868, 0.858, 0.738

## N#CCOC(=O)[C@H]1CCC[C@H](N)CC1, C10H16N2O2

Harmonic vibrations (cm^-1): 27, 38, 71, 89, 108, 141, 221, 238, 242, 286, 299, 320, 327, 371, 390, 401, 432, 482, 534, 569, 603, 652, 746, 775, 831, 837, 849, 884, 891, 928, 949, 968, 1009, 1028, 1041, 1046, 1064, 1072, 1102, 1125, 1158, 1178, 1191, 1224, 1235, 1250, 1275, 1303, 1310, 1334, 1356, 1368, 1373, 1394, 1401, 1405, 1409, 1418, 1434, 1476, 1484, 1491, 1495, 1507, 1513, 1658, 1804, 2301, 2971, 3022, 3027, 3034, 3038, 3044, 3058, 3066, 3074, 3085, 3090, 3097, 3107, 3159, 3490, 3576
Zero-point energy: 162.5 kcal/mol
Entropy at 298.15 K (vibrations below 60 cm^-1 counted as 60): 488.5 J/(mol K)
Rotational constants (GHz): 1.080, 0.461, 0.393